**Calculated conformers (gas phase, atoms numbered as in the SMILES, hydrogens last, ±0.4 kJ/mol)**

**OB(O)C=C=CCF**

| conformer | shape | ΔE (kJ/mol) |
| --- | --- | --- |
| 1 | H9-O1-B2-O3 0°; O1-B2-O3-H10 180°; O1-B2-C4-C5 178°; C5-C6-C7-F8 -116° | 0.0 |
| 2 | H9-O1-B2-O3 -179°; O1-B2-O3-H10 1°; O1-B2-C4-C5 3°; C5-C6-C7-F8 7° | 7.3 |
| 3 | H9-O1-B2-O3 179°; O1-B2-O3-H10 179°; O1-B2-C4-C5 -3°; C5-C6-C7-F8 -116° | 12.1 |
| 4 | H9-O1-B2-O3 -1°; O1-B2-O3-H10 179°; O1-B2-C4-C5 -3°; C5-C6-C7-F8 -3° | 15.8 |
| 5 | H9-O1-B2-O3 0°; O1-B2-O3-H10 0°; O1-B2-C4-C5 -180°; C5-C6-C7-F8 -119° | 19.3 |

**c1cnn(C[C@H]2CCC[C@H]3CCC[C@@H]3C2)c1**

| conformer | shape | ΔE (kJ/mol) |
| --- | --- | --- |
| 1 | N3-N4-C5-C6 66°; N4-C5-C6-C7 63° | 0.0 |
| 2 | N3-N4-C5-C6 -68°; N4-C5-C6-C7 179° | 0.3 |
| 3 | N3-N4-C5-C6 80°; N4-C5-C6-C7 -76° | 0.5 |
| 4 | N3-N4-C5-C6 -66°; N4-C5-C6-C7 171° | 1.3 |
| 5 | N3-N4-C5-C6 66°; N4-C5-C6-C7 53° | 2.2 |

**CC(C)C[C@H](N)c1ccc(N)cc1**

| conformer | shape | ΔE (kJ/mol) |
| --- | --- | --- |
| 1 | C1-C2-C4-C5 -174°; C2-C4-C5-N6 179°; C4-C5-N6-H24 178°; C4-C5-C7-C8 -110°; C9-C10-N11-H28 27° | 0.0 |
| 2 | C1-C2-C4-C5 -59°; C2-C4-C5-N6 -59°; C4-C5-N6-H24 -178°; C4-C5-C7-C8 76°; C9-C10-N11-H28 156° | 1.2 |
| 3 | C1-C2-C4-C5 -59°; C2-C4-C5-N6 -56°; C4-C5-N6-H24 -56°; C4-C5-C7-C8 71°; C9-C10-N11-H28 -28° | 3.9 |
| 4 | C1-C2-C4-C5 -71°; C2-C4-C5-N6 70°; C4-C5-N6-H24 171°; C4-C5-C7-C8 94°; C9-C10-N11-H28 -156° | 8.4 |
| 5 | C1-C2-C4-C5 51°; C2-C4-C5-N6 -176°; C4-C5-N6-H24 180°; C4-C5-C7-C8 -116°; C9-C10-N11-H28 -27° | 8.6 |

**COC(C[N+](=O)[O-])(OC)C(N)=O**

| conformer | shape | ΔE (kJ/mol) |
| --- | --- | --- |
| 1 | C1-O2-C3-C4 169°; O2-C3-C4-N5 166°; C3-C4-N5-O6 -118°; O2-C3-O8-C9 -53°; O2-C3-C10-N11 -119° | 0.0 |
| 2 | C1-O2-C3-C4 57°; O2-C3-C4-N5 162°; C3-C4-N5-O6 -120°; O2-C3-O8-C9 -55°; O2-C3-C10-N11 -100° | 14.8 |
| 3 | C1-O2-C3-C4 57°; O2-C3-C4-N5 59°; C3-C4-N5-O6 -79°; O2-C3-O8-C9 -35°; O2-C3-C10-N11 -91° | 20.5 |
| 4 | C1-O2-C3-C4 60°; O2-C3-C4-N5 58°; C3-C4-N5-O6 90°; O2-C3-O8-C9 178°; O2-C3-C10-N11 -56° | 21.5 |
| 5 | C1-O2-C3-C4 62°; O2-C3-C4-N5 166°; C3-C4-N5-O6 89°; O2-C3-O8-C9 -66°; O2-C3-C10-N11 -24° | 22.6 |

**CC#C/C=C/[C@H](C=O)CO**

| conformer | shape | ΔE (kJ/mol) |
| --- | --- | --- |
| 1 | C4-C5-C6-C7 -113°; C5-C6-C7-O8 -121°; C5-C6-C9-O10 -178°; C6-C9-O10-H20 -69°; hydrogen bond O10-H···O8 2.18 Å | 0.0 |
| 2 | C4-C5-C6-C7 -102°; C5-C6-C7-O8 -120°; C5-C6-C9-O10 59°; C6-C9-O10-H20 69°; hydrogen bond O10-H···O8 2.18 Å | 0.3 |
| 3 | C4-C5-C6-C7 33°; C5-C6-C7-O8 -127°; C5-C6-C9-O10 -173°; C6-C9-O10-H20 -68°; hydrogen bond O10-H···O8 2.20 Å | 1.7 |
| 4 | C4-C5-C6-C7 120°; C5-C6-C7-O8 -131°; C5-C6-C9-O10 -174°; C6-C9-O10-H20 -68°; hydrogen bond O10-H···O8 2.16 Å | 4.6 |
| 5 | C4-C5-C6-C7 31°; C5-C6-C7-O8 -123°; C5-C6-C9-O10 64°; C6-C9-O10-H20 67°; hydrogen bond O10-H···O8 2.16 Å | 5.5 |

**CC#C/C=C\[C@H](C=O)CO**

| conformer | shape | ΔE (kJ/mol) |
| --- | --- | --- |
| 1 | C4-C5-C6-C7 -87°; C5-C6-C7-O8 -120°; C5-C6-C9-O10 58°; C6-C9-O10-H20 68°; hydrogen bond O10-H···O8 2.18 Å | 0.0 |
| 2 | C4-C5-C6-C7 43°; C5-C6-C7-O8 -144°; C5-C6-C9-O10 -169°; C6-C9-O10-H20 -63°; hydrogen bond O10-H···O8 2.10 Å | 1.6 |
| 3 | C4-C5-C6-C7 -91°; C5-C6-C7-O8 -124°; C5-C6-C9-O10 -177°; C6-C9-O10-H20 -68°; hydrogen bond O10-H···O8 2.18 Å | 2.2 |
| 4 | C4-C5-C6-C7 -105°; C5-C6-C7-O8 -121°; C5-C6-C9-O10 -179°; C6-C9-O10-H20 -68°; hydrogen bond O10-H···O8 2.18 Å | 2.3 |
| 5 | C4-C5-C6-C7 33°; C5-C6-C7-O8 -135°; C5-C6-C9-O10 65°; C6-C9-O10-H20 66°; hydrogen bond O10-H···O8 2.27 Å | 8.7 |